## Calculated tautomers (gas phase, 298.15 K, machine-learned potential, ±0.5 kcal/mol)

tautomer A,tautomer B,ΔH (A to B) (kcal/mol),ΔG (A to B) (kcal/mol)
CCC1CC(NC(C)=O)OC1=O,C=C(O)NC1CC(CC)=C(O)O1,45.6,45.5
CCC1CC(NC(C)=O)OC1=O,CCC1CC(N=C(C)O)OC1=O,9.8,10.2
CCC1CC(NC(C)=O)OC1=O,C=C(O)NC1CC(CC)C(=O)O1,24.2,24.8
CCC1CC(NC(C)=O)OC1=O,CCC1=C(O)OC(N=C(C)O)C1,34.6,34.4